Molecules relaxed and distorted, calculated positions (Å). Atoms in the order of the SMILES, hydrogens last

N#Cc1ccc(CC[C@H](Cl)C(=O)O)cc1

1.200 eV higher:
Positions:
N1 3.567 3.235 2.677
C2 2.732 2.523 2.306
C3 1.698 1.642 1.844
C4 0.369 2.075 1.830
C5 -0.625 1.219 1.382
C6 -0.320 -0.072 0.944
C7 -1.404 -0.973 0.419
C8 -1.958 -0.507 -0.933
C9 -0.887 -0.396 -1.997
Cl10 -1.586 0.257 -3.509
C11 -0.274 -1.736 -2.351
O12 -0.726 -2.674 -2.168
O13 0.928 -1.590 -2.929
C14 1.010 -0.489 0.967
C15 2.018 0.356 1.413
H16 0.128 3.071 2.170
H17 -1.653 1.557 1.376
H18 -1.027 -1.991 0.326
H19 -2.231 -1.003 1.129
H20 -2.721 -1.205 -1.275
H21 -2.423 0.473 -0.828
H22 -0.095 0.292 -1.711
H23 1.233 -2.474 -3.168
H24 1.262 -1.488 0.636
H25 3.047 0.027 1.428

Relaxed:
Positions:
N1 3.567 3.235 2.677
C2 2.732 2.523 2.306
C3 1.698 1.642 1.844
C4 0.369 2.075 1.830
C5 -0.625 1.219 1.382
C6 -0.320 -0.072 0.944
C7 -1.404 -0.973 0.419
C8 -1.958 -0.507 -0.933
C9 -0.887 -0.396 -1.997
Cl10 -1.586 0.257 -3.509
C11 -0.274 -1.736 -2.351
O12 -0.789 -2.802 -2.144
O13 0.928 -1.590 -2.929
C14 1.010 -0.489 0.967
C15 2.018 0.356 1.413
H16 0.128 3.071 2.170
H17 -1.653 1.557 1.376
H18 -1.027 -1.991 0.326
H19 -2.231 -1.003 1.129
H20 -2.721 -1.205 -1.275
H21 -2.423 0.473 -0.828
H22 -0.095 0.292 -1.711
H23 1.233 -2.474 -3.168
H24 1.262 -1.488 0.636
H25 3.047 0.027 1.428

CC(C)[C@H]1CS1

0.208 eV higher:
Positions:
C1 -0.283 0.266 1.549
C2 0.142 0.443 0.106
C3 1.630 0.735 0.015
C4 -0.203 -0.712 -0.700
C5 -1.594 -0.885 -1.251
S6 -0.280 -0.536 -2.534
H7 0.238 -0.620 1.971
H8 -0.075 1.128 2.157
H9 -1.316 0.059 1.598
H10 -0.367 1.327 -0.286
H11 2.225 -0.098 0.461
H12 1.936 1.587 0.647
H13 1.930 0.912 -1.036
H14 0.275 -1.649 -0.420
H15 -2.053 -1.842 -1.285
H16 -2.258 -0.025 -1.080

Relaxed:
Positions:
C1 -0.277 0.240 1.564
C2 0.164 0.461 0.120
C3 1.657 0.735 0.036
C4 -0.213 -0.743 -0.708
C5 -1.579 -0.864 -1.259
S6 -0.302 -0.553 -2.513
H7 0.237 -0.621 1.995
H8 -0.039 1.110 2.177
H9 -1.351 0.061 1.630
H10 -0.376 1.318 -0.293
H11 2.223 -0.110 0.434
H12 1.923 1.618 0.617
H13 1.965 0.895 -0.997
H14 0.262 -1.670 -0.405
H15 -2.038 -1.840 -1.306
H16 -2.255 -0.036 -1.089

N#CCC(=O)C[C@H](O)C1CC1

Relaxed:
Positions:
N1 4.275 0.770 -0.880
C2 3.321 0.521 -1.483
C3 2.104 0.178 -2.210
C4 1.258 -0.851 -1.462
O5 0.876 -1.848 -2.024
C6 0.855 -0.527 -0.043
C7 -0.567 0.019 -0.039
O8 -0.545 1.175 -0.875
C9 -1.042 0.346 1.343
C10 -1.733 -0.721 2.138
C11 -2.526 0.429 1.582
H12 2.349 -0.215 -3.194
H13 1.494 1.078 -2.315
H14 1.524 0.207 0.404
H15 0.884 -1.447 0.538
H16 -1.229 -0.738 -0.474
H17 -1.391 1.619 -0.781
H18 -0.418 1.045 1.884
H19 -1.860 -1.685 1.669
H20 -1.559 -0.750 3.203
H21 -3.180 0.221 0.747
H22 -2.889 1.177 2.270

0.511 eV higher:
Positions:
N1 4.252 0.762 -0.844
C2 3.328 0.504 -1.493
C3 2.144 0.173 -2.165
C4 1.231 -0.839 -1.457
O5 0.905 -1.815 -2.017
C6 0.838 -0.527 -0.080
C7 -0.573 0.048 0.007
O8 -0.580 1.185 -0.894
C9 -1.021 0.371 1.345
C10 -1.730 -0.706 2.101
C11 -2.570 0.394 1.558
H12 2.359 -0.223 -3.183
H13 1.497 1.057 -2.283
H14 1.536 0.199 0.419
H15 0.878 -1.448 0.563
H16 -1.200 -0.778 -0.472
H17 -1.409 1.612 -0.806
H18 -0.439 1.069 1.886
H19 -1.826 -1.658 1.672
H20 -1.558 -0.783 3.188
H21 -3.194 0.215 0.738
H22 -2.903 1.166 2.278